Electron affinities of radicals (calculated, gas phase, 298.15 K, ±2 kJ/mol)

{"radical": "CCC(=O)C=CCC[NH]", "anion": "CCC(=O)C=CCC[NH-]", "electron_affinity_kj_per_mol": 119.4}
{"radical": "O=C(OCF)[C](O)Cc1ccccc1", "anion": "O=C(OCF)[C-](O)Cc1ccccc1", "electron_affinity_kj_per_mol": 163.8}
{"radical": "[CH2]C(=O)OC(C)CC(F)(F)F", "anion": "[CH2-]C(=O)OC(C)CC(F)(F)F", "electron_affinity_kj_per_mol": 199.7}
{"radical": "[O]C(Cc1ccccc1)C(=O)OCF", "anion": "O=C(OCF)C([O-])Cc1ccccc1", "electron_affinity_kj_per_mol": 270.7}
{"radical": "COC[N]C(=O)OCSC", "anion": "COC[N-]C(=O)OCSC", "electron_affinity_kj_per_mol": 302.5}